## Calculated geometry and vibrations (gas phase, Å, at the energy minimum)

### CC(=O)C/C=C/[C@@H](O)Oc1ccccc1, C12H14O3

29
C12H14O3
C -1.899 0.667 1.103
C -3.235 2.663 1.226
O 2.707 0.989 -2.460
C 0.796 -1.473 -0.024
H -5.314 2.375 1.700
H 0.075 -1.794 2.351
H 4.791 0.287 -3.717
C -4.358 1.899 1.534
C -3.009 -0.108 1.423
C 1.682 -0.537 -0.354
H 5.324 -0.792 -2.396
H -2.920 -1.177 1.543
H -1.351 -1.534 -0.031
H 3.098 -1.907 -1.211
H 4.170 -1.370 -3.587
H 3.813 -0.642 -0.242
H -1.130 2.628 0.757
C -4.236 0.520 1.629
H -3.315 3.738 1.148
H 1.446 0.506 -0.193
O -0.646 0.161 0.872
C -0.533 -1.215 0.618
C -2.010 2.053 1.008
C 3.332 -0.009 -2.184
H -5.097 -0.084 1.878
C 4.486 -0.491 -3.024
O -0.681 -1.983 1.787
H 1.006 -2.523 -0.195
C 3.010 -0.849 -0.959

Vibrational wavenumbers, cm⁻¹: 23, 33, 37, 64, 79, 101, 121, 151, 189, 234, 260, 308, 328, 361, 385, 420, 465, 495, 515, 534, 598, 622, 631, 677, 704, 765, 771, 839, 848, 849, 893, 910, 958, 978, 981, 997, 1003, 1018, 1044, 1046, 1061, 1103, 1131, 1144, 1170, 1184, 1196, 1221, 1265, 1282, 1297, 1324, 1325, 1360, 1375, 1399, 1401, 1441, 1453, 1474, 1487, 1492, 1533, 1638, 1652, 1731, 1781, 3010, 3043, 3056, 3074, 3114, 3159, 3164, 3184, 3192, 3204, 3206, 3212, 3227, 3813
Zero-point energy: 621 kJ/mol
Entropy at 298.15 K (vibrations below 60 cm^-1 counted as 60): 520.0 J/(mol K)
Rotational constants (GHz): 1.296, 0.237, 0.206

### CC(=O)C/C=C\[C@@H](O)Oc1ccccc1, C12H14O3

29
C12H14O3
C -3.498 1.567 0.346
H -2.195 3.158 -2.338
C -1.337 1.450 -1.383
O -0.460 -0.419 -0.293
C -0.680 -1.562 0.517
C 1.585 -2.439 -0.273
H 3.486 1.286 -0.416
H 1.679 -0.484 -1.154
H -2.613 -0.117 1.346
H 3.659 1.418 1.357
H 0.305 -1.093 2.080
H -0.492 1.381 -2.054
C 2.290 -1.145 -0.537
C -2.538 0.573 0.521
C -3.387 2.501 -0.675
O -0.627 -1.271 1.878
C 0.332 -2.612 0.153
H -1.691 -1.928 0.325
H 2.178 -3.334 -0.414
C 3.662 0.741 0.510
H -4.335 1.611 1.029
H -4.136 3.270 -0.796
C 2.623 -0.330 0.700
H -0.005 -3.622 0.346
C -1.458 0.515 -0.357
C -2.296 2.439 -1.538
O 2.087 -0.504 1.774
H 4.643 0.269 0.428
H 3.218 -1.318 -1.083

Vibrational wavenumbers, cm⁻¹: 19, 43, 58, 80, 104, 120, 159, 187, 205, 245, 274, 326, 361, 418, 420, 459, 510, 516, 552, 586, 625, 631, 675, 703, 723, 743, 766, 830, 838, 850, 889, 906, 937, 979, 979, 996, 996, 1015, 1022, 1046, 1054, 1089, 1103, 1130, 1170, 1196, 1197, 1233, 1267, 1274, 1324, 1337, 1360, 1366, 1400, 1404, 1436, 1456, 1473, 1487, 1487, 1496, 1533, 1637, 1651, 1713, 1772, 3044, 3053, 3060, 3096, 3117, 3159, 3167, 3182, 3182, 3189, 3199, 3210, 3231, 3665
Zero-point energy: 624 kJ/mol
Entropy at 298.15 K (vibrations below 60 cm^-1 counted as 60): 501.6 J/(mol K)
Rotational constants (GHz): 1.042, 0.364, 0.323

### COC(=O)[C@@H](Cl)CC(C)=O, C6H9ClO3

19
C6H9ClO3
O -0.433 -0.617 -1.749
C 1.448 -0.372 -0.316
C 0.876 0.987 0.004
H -2.183 1.777 2.471
H -3.012 1.101 1.057
C 0.832 -2.610 -1.408
H 0.632 -3.133 -0.472
O -1.161 1.954 0.674
Cl 2.029 1.916 1.011
H 0.695 1.576 -0.888
C 0.516 -1.153 -1.219
H 1.888 -2.748 -1.639
C -2.388 1.916 1.414
O -0.706 -0.106 1.448
H 2.412 -0.263 -0.819
H 0.214 -3.026 -2.197
C -0.414 0.860 0.792
H 1.622 -0.933 0.602
H -2.864 2.873 1.234

Vibrational wavenumbers, cm⁻¹: 32, 53, 85, 117, 125, 144, 158, 206, 236, 293, 317, 354, 466, 497, 598, 638, 728, 818, 834, 878, 927, 976, 1026, 1067, 1130, 1186, 1189, 1209, 1223, 1232, 1285, 1369, 1398, 1415, 1451, 1474, 1482, 1486, 1498, 1507, 1772, 1800, 3045, 3059, 3068, 3109, 3117, 3151, 3152, 3166, 3186
Zero-point energy: 387 kJ/mol
Entropy at 298.15 K (vibrations below 60 cm^-1 counted as 60): 450.1 J/(mol K)
Rotational constants (GHz): 1.372, 0.862, 0.609

### CC(=O)[C@@H]1CCN(S(C)(=O)=O)C(=O)C1, C8H13NO4S

27
C8H13NO4S
H 3.492 1.293 2.229
C 1.272 0.693 0.465
H 1.674 -0.143 1.046
H -3.228 -0.934 -2.171
C 2.116 1.927 0.738
H 2.235 0.207 -1.410
C -3.383 -1.539 -1.283
H 1.058 -1.801 -0.787
O 2.280 2.769 -0.116
C 1.230 0.330 -1.007
H -4.037 -2.380 -1.502
C -1.169 -0.091 0.519
H -3.754 -0.959 -0.446
C 0.480 -0.970 -1.196
C -0.161 0.967 0.917
H 0.312 -1.175 -2.248
H 3.137 3.036 2.254
O -2.245 -0.152 1.075
O -1.279 -2.880 -1.984
C 2.712 2.047 2.114
H 0.757 1.139 -1.564
H 1.960 1.848 2.878
S -1.848 -2.264 -0.828
H -0.506 1.903 0.470
N -0.840 -0.935 -0.531
O -2.011 -3.009 0.371
H -0.255 1.073 1.997

Vibrational wavenumbers, cm⁻¹: 29, 38, 56, 112, 124, 135, 148, 187, 201, 223, 228, 296, 320, 332, 373, 404, 456, 477, 512, 524, 559, 607, 627, 632, 664, 790, 825, 882, 918, 929, 975, 983, 993, 1002, 1024, 1056, 1110, 1147, 1172, 1187, 1202, 1208, 1272, 1282, 1308, 1320, 1348, 1354, 1366, 1395, 1410, 1421, 1435, 1456, 1468, 1472, 1476, 1486, 1496, 1531, 1748, 1776, 3027, 3043, 3047, 3050, 3063, 3069, 3111, 3113, 3117, 3140, 3166, 3171, 3201
Zero-point energy: 567 kJ/mol
Entropy at 298.15 K (vibrations below 60 cm^-1 counted as 60): 503.6 J/(mol K)
Rotational constants (GHz): 1.503, 0.333, 0.307

### C#C[C@@H](C=O)Cc1ccncc1, C10H9NO

21
C10H9NO
C -1.247 0.189 -2.615
C -0.873 0.213 -0.245
C -0.599 0.726 -1.509
C 1.054 -0.128 1.328
H 0.112 1.531 -1.634
H 3.794 0.147 -1.184
H -2.066 -1.257 0.788
C -1.800 -0.823 -0.168
H 0.753 -1.180 1.409
C 3.012 0.066 -0.471
N -2.134 -0.806 -2.547
H -1.046 0.578 -3.604
C -2.395 -1.293 -1.331
H 0.141 1.754 0.844
H -0.848 0.700 1.839
C 1.634 0.243 2.689
C -0.176 0.721 0.983
C 2.114 -0.040 0.326
H -3.121 -2.095 -1.286
O 1.088 0.981 3.466
H 2.603 -0.228 2.922

Vibrational wavenumbers, cm⁻¹: 28, 50, 70, 95, 149, 191, 229, 274, 337, 385, 474, 497, 515, 569, 651, 668, 672, 679, 750, 781, 840, 862, 881, 887, 979, 1003, 1009, 1022, 1041, 1092, 1104, 1118, 1189, 1238, 1247, 1266, 1272, 1323, 1361, 1373, 1412, 1446, 1492, 1533, 1611, 1650, 1785, 2175, 2957, 3006, 3069, 3122, 3168, 3172, 3185, 3196, 3461
Zero-point energy: 428 kJ/mol
Entropy at 298.15 K (vibrations below 60 cm^-1 counted as 60): 440.0 J/(mol K)
Rotational constants (GHz): 1.844, 0.559, 0.474

### OCCOc1cccc(CCO)c1, C10H14O3

27
C10H14O3
C -3.548 1.340 1.347
H 2.348 -2.483 -1.794
C 2.198 -1.810 0.248
C 0.364 -0.098 0.368
C 2.379 0.457 -0.831
H -1.760 0.417 2.110
C 1.832 1.694 -1.163
H -3.394 2.261 1.917
C 1.650 -0.444 -0.062
H -2.359 -0.271 0.576
H 2.271 -3.788 -0.605
O 0.483 -2.985 -1.042
H 0.124 2.998 -0.983
H 3.375 0.197 -1.164
H 0.112 -2.135 -1.293
C 0.560 2.041 -0.739
H -0.190 -0.802 0.971
C -2.223 0.650 1.147
H -4.211 0.691 1.915
C -0.176 1.140 0.030
H -3.572 2.114 -0.415
H 2.403 2.395 -1.756
O -1.413 1.560 0.415
O -4.189 1.605 0.117
C 1.876 -2.807 -0.862
H 3.282 -1.758 0.364
H 1.778 -2.180 1.183

Vibrational wavenumbers, cm⁻¹: 32, 52, 59, 90, 126, 154, 175, 244, 265, 284, 349, 352, 384, 437, 452, 472, 496, 535, 618, 639, 714, 737, 802, 854, 876, 888, 904, 926, 934, 990, 1004, 1014, 1056, 1079, 1091, 1108, 1115, 1138, 1179, 1195, 1205, 1227, 1240, 1275, 1297, 1328, 1353, 1364, 1389, 1391, 1410, 1424, 1444, 1478, 1486, 1506, 1509, 1515, 1533, 1644, 1649, 3015, 3019, 3028, 3045, 3076, 3098, 3108, 3114, 3178, 3195, 3207, 3210, 3813, 3829
Zero-point energy: 601 kJ/mol
Entropy at 298.15 K (vibrations below 60 cm^-1 counted as 60): 476.5 J/(mol K)
Rotational constants (GHz): 1.227, 0.425, 0.345